Conformers, computed (gas phase, atoms numbered as in the SMILES, hydrogens last, from a machine-learned potential, ±0.4 kJ/mol)

NC(=O)c1ccc2c(c1)[C@H](CO)CCC2

conformer	shape	relative energy (kJ/mol)
1	H16-N1-C2-O3 -159°; N1-C2-C4-C5 18°; C8-C10-C11-O12 175°; C10-C11-O12-H24 -175°	0.0
2	H16-N1-C2-O3 -10°; N1-C2-C4-C5 -161°; C8-C10-C11-O12 -58°; C10-C11-O12-H24 56°	0.4
3	H16-N1-C2-O3 10°; N1-C2-C4-C5 161°; C8-C10-C11-O12 174°; C10-C11-O12-H24 180°	0.7
4	H16-N1-C2-O3 -159°; N1-C2-C4-C5 19°; C8-C10-C11-O12 -58°; C10-C11-O12-H24 66°	0.7
5	H16-N1-C2-O3 -10°; N1-C2-C4-C5 19°; C8-C10-C11-O12 174°; C10-C11-O12-H24 72°	2.6

O=C(Cc1cccs1)O/N=C/c1ccncc1

conformer	shape	relative energy (kJ/mol)
1	O1-C2-C3-C4 -106°; C2-C3-C4-C5 41°; O1-C2-O9-N10 -179°; C2-O9-N10-C11 -174°; N10-C11-C12-C13 -5°	0.0
2	O1-C2-C3-C4 -101°; C2-C3-C4-C5 59°; O1-C2-O9-N10 -178°; C2-O9-N10-C11 -174°; N10-C11-C12-C13 -3°	0.8
3	O1-C2-C3-C4 -98°; C2-C3-C4-C5 72°; O1-C2-O9-N10 -178°; C2-O9-N10-C11 -176°; N10-C11-C12-C13 -3°	1.0
4	O1-C2-C3-C4 -100°; C2-C3-C4-C5 78°; O1-C2-O9-N10 3°; C2-O9-N10-C11 178°; N10-C11-C12-C13 0°	1.4
5	O1-C2-C3-C4 107°; C2-C3-C4-C5 -75°; O1-C2-O9-N10 -1°; C2-O9-N10-C11 -171°; N10-C11-C12-C13 -177°	1.8